Geometry of CO[C@H](CO)OP(=O)(O)O, C3H9O6P, computed (isolated molecules, Å, at the energy minimum)

19
C3H9O6P
O -1.114 -0.100 2.041
O -2.143 0.766 -0.601
H -1.473 2.289 0.574
O 0.931 -0.841 -1.525
H 1.029 0.706 3.254
C 1.987 -1.578 -0.926
H -1.626 -0.661 -2.027
H -0.788 0.901 -2.098
H 1.594 -2.451 -0.400
H 2.635 -1.900 -1.733
O -0.840 2.371 1.303
O 0.532 0.570 0.228
C -1.179 0.136 -1.432
H -2.432 0.138 0.070
C -0.028 -0.440 -0.630
O 0.943 1.354 2.551
H 2.546 -0.953 -0.231
P -0.219 0.957 1.569
H -0.355 -1.263 0.015

Rotational constants (GHz): 1.648, 0.951, 0.712